Isomers of C16H23F, computed (gas phase, 298.15 K, ±1.1 kJ/mol)

isomer	enthalpy above the lowest of these (kJ/mol)
CC(C)(C)[C@@H]1CC[C@@H](c2ccc(F)cc2)CC1	0.0
CC(C)(C)[C@@H]1CC[C@H](c2ccc(F)cc2)CC1	10.6